**Electron affinities of radicals, calculated (isolated molecules, 298.15 K, from a machine-learned potential, ±0.5 kcal/mol)**

radical	anion	electron affinity (kcal/mol)
C=CC[N]C(=O)CO	C=CC[N-]C(=O)CO	73.8
C=CCNC(=O)[CH]O	C=CCNC(=O)[CH-]O	25.1
C=CCNC(=O)C[O]	C=CCNC(=O)C[O-]	60.1